Calculated positions (Å), relaxed positions (Å), forces (eV/Å, ±0.009) and work on the way back, half of force times distance (eV), distorted molecules. Atoms in the order of the SMILES, hydrogens last

CC(=O)NC[C@@H](C=O)C(N)=O

atom,x (Å),y (Å),z (Å),x0 (Å),y0 (Å),z0 (Å),Fx (eV/Å),Fy (eV/Å),Fz (eV/Å),work (eV)
C1,-0.956,-2.267,1.775,-0.881,-2.326,1.736,0.630,-2.100,-1.080,0.107
C2,-0.926,-0.917,1.181,-0.995,-0.933,1.178,-7.153,-1.316,0.896,0.256
O3,-2.096,-0.423,0.901,-2.076,-0.468,0.828,3.838,-0.295,0.056,0.043
N4,0.224,-0.387,1.038,0.158,-0.239,1.071,-9.409,9.416,-5.219,0.921
C5,0.211,1.042,0.596,0.211,1.144,0.644,3.412,0.322,1.234,0.046
C6,0.758,1.294,-0.785,0.803,1.336,-0.746,1.830,-1.438,2.565,0.061
C7,2.153,0.683,-0.910,2.193,0.740,-0.842,-0.426,0.688,1.370,0.058
O8,2.753,0.334,0.075,2.777,0.287,0.117,0.464,-0.508,-0.068,0.016
C9,0.050,0.864,-1.945,-0.003,0.883,-1.967,-4.079,0.649,4.172,0.068
N10,-1.207,0.623,-1.976,-1.267,0.470,-1.760,-1.549,2.089,14.910,1.497
O11,0.489,0.971,-2.963,0.515,0.951,-3.070,8.265,1.008,-11.772,0.727
H12,-1.634,-2.417,2.633,-1.544,-2.404,2.594,0.507,0.406,-0.522,0.036
H13,0.086,-2.557,1.962,0.132,-2.582,2.035,-0.347,-0.294,0.592,0.017
H14,-1.275,-2.965,0.940,-1.227,-3.029,0.984,0.085,0.722,1.037,0.002
H15,0.956,-0.721,1.284,1.027,-0.671,1.330,11.121,-5.299,3.807,0.350
H16,0.884,1.656,1.274,0.828,1.693,1.354,-0.456,-1.142,-0.464,-0.027
H17,-0.698,1.510,0.763,-0.799,1.544,0.694,-2.097,0.115,0.086,0.105
H18,1.056,2.313,-0.877,0.939,2.410,-0.918,-0.447,1.164,-0.293,0.089
H19,2.566,0.750,-1.894,2.639,0.746,-1.845,0.517,-0.315,-0.842,-0.001
H20,-1.662,0.217,-2.606,-1.770,0.162,-2.574,-4.144,-4.059,-6.690,0.228
H21,-1.507,0.434,-0.878,-1.660,0.286,-0.843,-0.565,0.185,-3.775,-0.037

Sum of the work: 4.562 eV. Energy above the relaxed shape: 4.357 eV

CO[C@@H]1C(=O)OC[C@@H]1C=O

atom,x (Å),y (Å),z (Å),x0 (Å),y0 (Å),z0 (Å),Fx (eV/Å),Fy (eV/Å),Fz (eV/Å),work (eV)
C1,2.308,0.657,0.688,2.284,0.623,0.615,-0.218,-1.642,0.186,0.024
O2,1.210,-0.300,0.223,1.147,-0.187,0.348,1.523,2.407,1.648,0.191
C3,0.280,0.415,-0.529,0.187,0.449,-0.466,-1.686,0.401,0.181,0.091
C4,-0.549,1.575,0.293,-0.517,1.554,0.327,-1.217,-17.832,-4.703,0.088
O5,-0.182,2.548,0.430,-0.142,2.679,0.493,7.083,19.862,2.670,1.527
O6,-1.628,1.109,0.734,-1.646,1.062,0.876,-4.647,-3.351,3.127,0.343
C7,-1.787,-0.367,0.613,-1.824,-0.324,0.526,-0.875,2.215,-4.723,0.269
C8,-0.850,-0.508,-0.741,-0.942,-0.539,-0.699,-2.057,-3.129,1.421,0.173
C9,-0.474,-1.929,-0.997,-0.470,-1.957,-0.882,-1.321,-5.874,3.787,0.297
O10,-0.985,-3.036,-0.282,-0.929,-2.889,-0.270,2.971,6.670,-4.435,0.547
H11,2.070,1.590,1.274,2.020,1.494,1.213,-0.628,-1.342,-0.426,0.093
H12,3.015,-0.005,1.264,2.985,-0.003,1.157,-0.759,0.880,-0.776,0.054
H13,2.697,0.977,-0.258,2.740,0.959,-0.320,0.842,0.289,-0.282,0.024
H14,0.643,0.816,-1.484,0.644,0.854,-1.371,0.410,0.149,0.343,0.022
H15,-2.882,-0.467,0.385,-2.880,-0.483,0.338,1.202,-0.138,0.092,0.000
H16,-1.555,-1.022,1.413,-1.501,-0.946,1.357,0.941,0.115,0.971,0.003
H17,-1.369,-0.339,-1.683,-1.476,-0.243,-1.606,-0.634,0.901,0.165,0.084
H18,0.325,-2.036,-1.789,0.321,-2.104,-1.636,-0.930,-0.579,0.754,0.079

Sum of the work: 3.908 eV. Energy above the relaxed shape: 3.950 eV